Computed conformers (isolated molecules, atoms numbered as in the SMILES, hydrogens last, ±0.4 kJ/mol)

**C=C[C@@H](OC/C=C\CN)c1ccc(OC)cc1**

{"conformer": "1", "shape": "C1-C2-C3-O4 -1°; C2-C3-O4-C5 -173°; C3-O4-C5-C6 69°; O4-C5-C6-C7 -124°; C6-C7-C8-N9 129°", "delta_e_kj_per_mol": 0.0}
{"conformer": "2", "shape": "C1-C2-C3-O4 -2°; C2-C3-O4-C5 -178°; C3-O4-C5-C6 62°; O4-C5-C6-C7 -125°; C6-C7-C8-N9 -122°", "delta_e_kj_per_mol": 0.9}
{"conformer": "3", "shape": "C1-C2-C3-O4 -1°; C2-C3-O4-C5 -173°; C3-O4-C5-C6 -120°; O4-C5-C6-C7 130°; C6-C7-C8-N9 -125°", "delta_e_kj_per_mol": 3.0}
{"conformer": "4", "shape": "C1-C2-C3-O4 125°; C2-C3-O4-C5 -169°; C3-O4-C5-C6 -176°; O4-C5-C6-C7 127°; C6-C7-C8-N9 -130°", "delta_e_kj_per_mol": 6.4}
{"conformer": "5", "shape": "C1-C2-C3-O4 124°; C2-C3-O4-C5 -170°; C3-O4-C5-C6 -178°; O4-C5-C6-C7 112°; C6-C7-C8-N9 117°", "delta_e_kj_per_mol": 7.1}

**C=C[C@@H](OC/C=C/CN)c1cccs1**

{"conformer": "1", "shape": "C1-C2-C3-O4 -1°; C2-C3-O4-C5 -175°; C3-O4-C5-C6 67°; O4-C5-C6-C7 -120°; C6-C7-C8-N9 118°", "delta_e_kj_per_mol": 0.0}
{"conformer": "2", "shape": "C1-C2-C3-O4 122°; C2-C3-O4-C5 -75°; C3-O4-C5-C6 -73°; O4-C5-C6-C7 118°; C6-C7-C8-N9 114°", "delta_e_kj_per_mol": 2.0}
{"conformer": "3", "shape": "C1-C2-C3-O4 4°; C2-C3-O4-C5 -153°; C3-O4-C5-C6 -75°; O4-C5-C6-C7 122°; C6-C7-C8-N9 110°", "delta_e_kj_per_mol": 3.8}
{"conformer": "4", "shape": "C1-C2-C3-O4 -137°; C2-C3-O4-C5 -166°; C3-O4-C5-C6 -178°; O4-C5-C6-C7 4°; C6-C7-C8-N9 126°", "delta_e_kj_per_mol": 4.3}
{"conformer": "5", "shape": "C1-C2-C3-O4 126°; C2-C3-O4-C5 -170°; C3-O4-C5-C6 178°; O4-C5-C6-C7 122°; C6-C7-C8-N9 -5°", "delta_e_kj_per_mol": 7.0}